# Enthalpies of isomers of C5H9NO5S (calculated, gas phase, 298.15 K, from a machine-learned potential, ±0.9 kJ/mol)

{"isomer": "CS(=O)(=O)[C@@H]1CO[C@@H]([N+](=O)[O-])C1", "delta_h_relative_to_the_lowest_isomer_listed_kj_per_mol": 0}
{"isomer": "CS(=O)(=O)[C@@H]1CO[C@H]([N+](=O)[O-])C1", "delta_h_relative_to_the_lowest_isomer_listed_kj_per_mol": 4}